**Conformers, computed (isolated molecules, atoms numbered as in the SMILES, hydrogens last, ±0.4 kJ/mol)**

CC(C)(C)/C=C\c1cccc(CC(=O)O)c1:

conformer: shape | energy above the lowest (kJ/mol)
1: C1-C2-C5-C6 -101°; C5-C6-C7-C8 -118°; C10-C11-C12-C13 114°; C11-C12-C13-O14 18°; C12-C13-O15-H33 -178° | 0.0
2: C1-C2-C5-C6 -97°; C5-C6-C7-C8 -118°; C10-C11-C12-C13 112°; C11-C12-C13-O14 83°; C12-C13-O15-H33 177° | 0.1
3: C1-C2-C5-C6 -100°; C5-C6-C7-C8 -118°; C10-C11-C12-C13 92°; C11-C12-C13-O14 -107°; C12-C13-O15-H33 -177° | 0.4
4: C1-C2-C5-C6 -95°; C5-C6-C7-C8 -114°; C10-C11-C12-C13 -117°; C11-C12-C13-O14 -94°; C12-C13-O15-H33 -177° | 2.9
5: C1-C2-C5-C6 -115°; C5-C6-C7-C8 87°; C10-C11-C12-C13 81°; C11-C12-C13-O14 -96°; C12-C13-O15-H33 -177° | 3.5

N#C[C@](N)(CCC(=O)O)c1ccncc1:

1: C2-C3-N4-H16 54°; C2-C3-C5-C6 174°; C3-C5-C6-C7 -82°; C5-C6-C7-O8 -20°; C6-C7-O9-H22 177° | 0.0
2: C2-C3-N4-H16 -56°; C2-C3-C5-C6 -175°; C3-C5-C6-C7 88°; C5-C6-C7-O8 22°; C6-C7-O9-H22 -178° | 4.7
3: C2-C3-N4-H16 -59°; C2-C3-C5-C6 -178°; C3-C5-C6-C7 -67°; C5-C6-C7-O8 134°; C6-C7-O9-H22 -177° | 5.4
4: C2-C3-N4-H16 -53°; C2-C3-C5-C6 61°; C3-C5-C6-C7 -175°; C5-C6-C7-O8 5°; C6-C7-O9-H22 -179° | 5.8
5: C2-C3-N4-H16 64°; C2-C3-C5-C6 59°; C3-C5-C6-C7 77°; C5-C6-C7-O8 -102°; C6-C7-O9-H22 -178°; hydrogen bond N4-H···O8 2.18 Å | 6.3

C=C(C)CC(=N)B(O)O:

1: C1-C2-C4-C5 -114°; C2-C4-C5-N6 72°; C4-C5-B7-O8 179°; C5-B7-O8-H18 0°; C5-B7-O9-H19 179°; hydrogen bond O8-H···N6 2.23 Å | 0.0
2: C1-C2-C4-C5 101°; C2-C4-C5-N6 96°; C4-C5-B7-O8 -14°; C5-B7-O8-H18 -180°; C5-B7-O9-H19 177° | 22.8
3: C1-C2-C4-C5 25°; C2-C4-C5-N6 -110°; C4-C5-B7-O8 15°; C5-B7-O8-H18 180°; C5-B7-O9-H19 -177° | 25.2
4: C1-C2-C4-C5 113°; C2-C4-C5-N6 -6°; C4-C5-B7-O8 180°; C5-B7-O8-H18 -180°; C5-B7-O9-H19 180° | 27.8

19
C=C(C)CC(=N)B(O)O conformer 1, 0.0 kJ/mol
C -2.025 -0.050 1.702
C -1.084 0.409 0.875
C -0.078 1.440 1.291
C -0.958 -0.106 -0.534
C 0.340 -0.871 -0.721
N 0.547 -2.032 -0.217
B 1.570 -0.286 -1.532
O 2.694 -1.030 -1.642
O 1.476 0.950 -2.087
H -2.101 0.311 2.718
H -2.746 -0.789 1.379
H -0.250 1.772 2.312
H 0.936 1.040 1.226
H -0.119 2.305 0.627
H -0.984 0.729 -1.236
H -1.793 -0.769 -0.761
H -0.261 -2.361 0.317
H 2.552 -1.862 -1.173
H 2.283 1.201 -2.543

19
C=C(C)CC(=N)B(O)O conformer 2, 22.8 kJ/mol
C 1.301 -1.183 -1.261
C 0.578 -1.269 -0.141
C -0.440 -2.344 0.087
C 0.713 -0.250 0.966
C -0.433 0.729 0.884
N -1.460 0.535 1.628
B -0.347 1.939 -0.135
O 0.861 2.222 -0.696
O -1.495 2.641 -0.352
H 2.028 -0.395 -1.397
H 1.179 -1.902 -2.060
H -1.405 -1.910 0.349
H -0.557 -2.974 -0.793
H -0.141 -2.972 0.929
H 0.671 -0.744 1.937
H 1.661 0.278 0.867
H -2.164 1.247 1.432
H 0.873 2.961 -1.305
H -1.423 3.393 -0.939

19
C=C(C)CC(=N)B(O)O conformer 3, 25.2 kJ/mol
C 1.209 -1.385 0.330
C 0.129 -0.916 0.958
C -0.835 -1.816 1.670
C -0.196 0.559 1.022
C 0.394 1.338 -0.118
N 1.356 2.152 0.119
B -0.197 1.120 -1.571
O -1.395 0.481 -1.682
O 0.524 1.624 -2.612
H 1.427 -2.444 0.318
H 1.910 -0.726 -0.165
H -0.948 -1.508 2.711
H -0.505 -2.853 1.649
H -1.822 -1.753 1.209
H -1.283 0.672 1.006
H 0.168 0.977 1.963
H 1.656 2.588 -0.754
H -1.725 0.369 -2.574
H 0.133 1.523 -3.480

19
C=C(C)CC(=N)B(O)O conformer 4, 27.8 kJ/mol
C -2.177 0.551 -1.568
C -1.189 0.891 -0.739
C -0.545 2.244 -0.775
C -0.686 -0.067 0.302
C 0.724 -0.575 0.092
N 1.363 -0.269 -0.976
B 1.359 -1.501 1.209
O 2.630 -1.944 0.992
O 0.603 -1.795 2.302
H -2.547 1.244 -2.311
H -2.635 -0.428 -1.526
H 0.515 2.148 -1.003
H -1.010 2.879 -1.526
H -0.634 2.735 0.196
H -0.726 0.399 1.292
H -1.344 -0.938 0.365
H 2.284 -0.709 -0.955
H 3.002 -2.504 1.672
H 1.015 -2.360 2.957

2-trifluoromethoxyfuran, FC(F)(F)Oc1ccco1:

1: F1-C2-O5-C6 180°; C2-O5-C6-C7 0° | 0.0
2: F1-C2-O5-C6 -61°; C2-O5-C6-C7 180° | 6.4

13
FC(F)(F)Oc1ccco1 conformer 1, 0.0 kJ/mol
F 1.751 2.164 -2.076
C 1.449 1.101 -1.363
F 2.396 0.913 -0.450
F 1.444 0.036 -2.160
O 0.236 1.326 -0.804
C -0.279 0.342 -0.018
C 0.124 -0.883 0.385
C -0.951 -1.354 1.216
C -1.885 -0.379 1.234
O -1.478 0.683 0.468
H 1.041 -1.382 0.137
H -1.006 -2.298 1.727
H -2.843 -0.269 1.705

13
FC(F)(F)Oc1ccco1 conformer 2, 6.4 kJ/mol
F -1.703 -1.548 1.335
C -1.185 -0.476 1.917
F -0.063 -0.838 2.526
F -2.034 -0.036 2.825
O -0.990 0.544 1.042
C -0.152 0.374 -0.016
C 0.159 1.259 -0.986
C 1.084 0.555 -1.829
C 1.242 -0.676 -1.294
O 0.476 -0.802 -0.161
H -0.215 2.260 -1.084
H 1.563 0.925 -2.717
H 1.818 -1.542 -1.558